Acidities, calculated (gas phase, 298.15 K, ±0.5 kcal/mol):

Cc1ccc(C=CN)cc1:

ion formed: atom; deprotonation enthalpy (kcal/mol)
Cc1ccc(C=C[NH-])cc1: N; 360.0

NC=CC(N)=O:

[NH-]C=CC(N)=O: N; 358.7
[NH-]C(=O)C=CN: N; 361.9

NC=CC1CCC1:

[NH-]C=CC1CCC1: N; 372.4

NC=CCl:

[NH-]C=CCl: N; 366.4

NC=CF:

[NH-]C=CF: N; 373.1

NC=Cc1cccs1:

[NH-]C=Cc1cccs1: N; 358.1

C#CC=CN(C)CC#C:

[C-]#CCN(C)C=CC#C: C; 368.5
[C-]#CC=CN(C)CC#C: C; 375.2

C#CC=CN(C)CCCl:

[C-]#CC=CN(C)CCCl: C; 371.6

C#CCCN(C)C=CC(C)=O:

C#CCCN(C)C=CC([CH2-])=O: C; 368.8
[C-]#CCCN(C)C=CC(C)=O: C; 369.1

C#CCN(C)C=C:

[C-]#CCN(C)C=C: C; 374.6

C#CCN(C)C=CC1CC1:

[C-]#CCN(C)C=CC1CC1: C; 374.7

C#CCN(C)C=COc1ccccc1:

[C-]#CCN(C)C=COc1ccccc1: C; 369.0